**Isomers, computed (isolated molecules, 298.15 K)**

C16H27FN2O2 (±1.3 kJ/mol)

isomer: ΔH relative to the lowest isomer listed (kJ/mol)
- C[C@]1(C[C@H]2CC[C@@H](/C=N\O)C[C@@H]2F)CCC[C@@H](/C=N\O)C1: 24.5
- C[C@]1(C[C@H]2CC[C@H](/C=N/O)C[C@H]2F)CCC[C@@H](/C=N\O)C1: 0.0

C14H23N3OS (±3 kJ/mol)

- C[C@H](C[C@H]1CCSC1)C[C@@H]1Cc2onnc2C[C@H]1N: 107.9
- CSCCc1nnc2c(n1)CCCC[C@H](CCO)C2: 75.2
- CS[C@@H]1CC[C@@H](C(=O)c2c(C)nnn2C(C)C)CC1: 26.9
- CSc1ncc2c(n1)[C@H](O[C@@H](C)C(C)(C)C)CNC2: 0.0

C9H11NO2S (±2 kJ/mol)

- NC[C@H](O)/C=C/C(=O)c1cccs1: 55.1
- CC(=O)Nc1ccc([S@](C)=O)cc1: 0.0

C10H19ClF2N2OS (±1.1 kJ/mol)

- OCC[C@]1(NCCCl)CCCS[C@@H](C(F)F)N1: 11.0
- OCC[C@]1(NCCCl)CCCS[C@H](C(F)F)N1: 0.0